**Conformers of C[S@](=O)c1ccc(-c2ccncc2)o1, calculated (gas phase, atoms numbered as in the SMILES, hydrogens last, ±0.4 kJ/mol)**

conformer: shape | relative energy (kJ/mol)
1: C1-S2-C4-C5 120°; C6-C7-C8-C9 1° | 0.0
2: C1-S2-C4-C5 -132°; C6-C7-C8-C9 -174° | 0.9